Calculated bonds broken and formed (gas phase, 298.15 K, bond dissociation enthalpies in kJ/mol, machine-learned potential, ±2 kJ/mol)

C#CCS(=O)(=O)NCNC(C)=O + N → CC(N)=O + C#CCS(=O)(=O)NCN; broken C-N in C#CCS(=O)(=O)NCNC(C)=O 420, N-H in N 449; formed C-N in CC(N)=O 410, N-H in C#CCS(=O)(=O)NCN 427; ΔH 869 - 837 = 32 kJ/mol

CC(=O)NCC(O)(O)c1ccc(Cl)cc1 + Cl → CC(=O)NCC(O)(O)c1ccc(Cl)c(Cl)c1 + [H][H]; broken C-H in CC(=O)NCC(O)(O)c1ccc(Cl)cc1 478, Cl-H in Cl 431; formed C-Cl in CC(=O)NCC(O)(O)c1ccc(Cl)c(Cl)c1 404, H-H in [H][H] 435; ΔH 909 - 839 = 70 kJ/mol